Bond dissociation enthalpy by substituent (computed, isolated molecules, 298.15 K, machine-learned potential, ±0.02 eV)

substituent: molecule, product, bond dissociation enthalpy (eV)
H: CC(Cl)CO, [CH2]C(Cl)CO + [H], 4.405
4-fluorophenyl: OCC(Cl)Cc1ccc(F)cc1, OCC(Cl)[CH]c1ccc(F)cc1 + [H], 3.855
amino: NCC(Cl)CO, N[CH]C(Cl)CO + [H], 3.919
benzyl: OCC(Cl)CCc1ccccc1, OCC(Cl)[CH]Cc1ccccc1 + [H], 4.268
propynyl: CC#CCC(Cl)CO, CC#C[CH]C(Cl)CO + [H], 3.855
hydroxy: OCC(Cl)CO, O[CH]C(Cl)CO + [H], 4.067

isopropyl: C#CCCC(=N)C(C)C, C#CCCC(=[N])C(C)C + [H], 3.921
cyclobutyl: C#CCCC(=N)C1CCC1, C#CCCC(=[N])C1CCC1 + [H], 3.956
acetamido: C#CCCC(=N)NC(C)=O, C#CCCC(=[N])NC(C)=O + [H], 4.244
amino: C#CCCC(=N)N, C#CCCC(=[N])N + [H], 4.151
H: C#CCCC=N, C#CCCC=[N] + [H], 3.882
propynyl: C#CCCC(=N)C#CC, C#CCCC(=[N])C#CC + [H], 4.030

isopropyl: CC(C)c1cnc(CN)cn1, CC(C)c1[c]nc(CN)cn1 + [H], 4.604
phenyl: NCc1cnc(-c2ccccc2)cn1, NCc1cnc(-c2ccccc2)[c]n1 + [H], 4.564
carbamoyl: NCc1cnc(C(N)=O)cn1, NCc1cnc(C(N)=O)[c]n1 + [H], 4.754
hydroxymethyl: NCc1cnc(CO)cn1, NCc1cnc(CO)[c]n1 + [H], 4.629
carboxy: NCc1cnc(C(=O)O)cn1, NCc1cnc(C(=O)O)[c]n1 + [H], 4.758
benzyl: NCc1cnc(Cc2ccccc2)cn1, NCc1cnc(Cc2ccccc2)[c]n1 + [H], 4.626
acetamido: CC(=O)Nc1cnc(CN)cn1, CC(=O)Nc1[c]nc(CN)cn1 + [H], 4.713
methylthio: CSc1cnc(CN)cn1, CSc1[c]nc(CN)cn1 + [H], 4.629
vinyl: C=Cc1cnc(CN)cn1, C=Cc1[c]nc(CN)cn1 + [H], 4.583
methoxycarbonyl: COC(=O)c1cnc(CN)cn1, COC(=O)c1[c]nc(CN)cn1 + [H], 4.722
acetyl: CC(=O)c1cnc(CN)cn1, CC(=O)c1[c]nc(CN)cn1 + [H], 4.715
trifluoromethyl: NCc1cnc(C(F)(F)F)cn1, NCc1cnc(C(F)(F)F)[c]n1 + [H], 4.697
hydroxy: NCc1cnc(O)cn1, NCc1cnc(O)[c]n1 + [H], 4.669
nitro: NCc1cnc([N+](=O)[O-])cn1, NCc1cnc([N+](=O)[O-])[c]n1 + [H], 4.734
amino: NCc1cnc(N)cn1, NCc1cnc(N)[c]n1 + [H], 4.527
cyano: N#Cc1cnc(CN)cn1, N#Cc1[c]nc(CN)cn1 + [H], 4.700
acetoxy: CC(=O)Oc1cnc(CN)cn1, CC(=O)Oc1[c]nc(CN)cn1 + [H], 4.677
dimethylamino: CN(C)c1cnc(CN)cn1, CN(C)c1[c]nc(CN)cn1 + [H], 4.494
mercapto: NCc1cnc(S)cn1, NCc1cnc(S)[c]n1 + [H], 4.639
cyclopropyl: NCc1cnc(C2CC2)cn1, NCc1cnc(C2CC2)[c]n1 + [H], 4.629
formyl: NCc1cnc(C=O)cn1, NCc1cnc(C=O)[c]n1 + [H], 4.699
methyl: Cc1cnc(CN)cn1, Cc1[c]nc(CN)cn1 + [H], 4.628
methoxy: COc1cnc(CN)cn1, COc1[c]nc(CN)cn1 + [H], 4.653
tert-butyl: CC(C)(C)c1cnc(CN)cn1, CC(C)(C)c1[c]nc(CN)cn1 + [H], 4.568
aminomethyl: NCc1cnc(CN)cn1, NCc1[c]nc(CN)cn1 + [H], 4.609
methylsulfonyl: CS(=O)(=O)c1cnc(CN)cn1, CS(=O)(=O)c1[c]nc(CN)cn1 + [H], 4.761
ethyl: CCc1cnc(CN)cn1, CCc1[c]nc(CN)cn1 + [H], 4.606
fluoro: NCc1cnc(F)cn1, NCc1cnc(F)[c]n1 + [H], 4.675